Electron affinities of radicals (computed, isolated molecules, 298.15 K, machine-learned potential, ±0.019 eV)

radical	anion	electron affinity (eV)
O=C([CH]F)CC1CC1	O=C([CH-]F)CC1CC1	1.828
O=C([CH]C1CC1)CF	O=C([CH-]C1CC1)CF	1.834
O=C([CH]F)CCl	O=C([CH-]F)CCl	2.105
[O]OCC(=O)CCl	O=C(CCl)CO[O-]	2.306
O=C([CH]Cl)CF	O=C([CH-]Cl)CF	2.325
O=C([CH]Cl)C[N+](=O)[O-]	O=C([CH-]Cl)C[N+](=O)[O-]	2.659
O=C([CH]Cl)COO	O=C([CH-]Cl)COO	2.711